Electron affinities of radicals (calculated, gas phase, 298.15 K, machine-learned potential, ±3 kJ/mol)

radical: anion, electron affinity (kJ/mol)
[CH2]C(=O)Nc1nc2ccc(CC)cc2[nH]1: [CH2-]C(=O)Nc1nc2ccc(CC)cc2[nH]1, 240.9
CCc1ccc2nc([N]C(C)=O)[nH]c2c1: CCc1ccc2nc([N-]C(C)=O)[nH]c2c1, 298.1
CCc1ccc2c(c1)[N]C(NC(C)=O)=N2: CCc1ccc2nc(NC(C)=O)[n-]c2c1, 302.5